Calculated positions (nm), relaxed molecules. Atoms in the order of the SMILES, hydrogens last

CC(C)(C)CC(O)(O)CCl

atom x y z
C1 0.0888 0.0754 -0.1541
C2 -0.0426 0.0681 -0.0766
C3 -0.1392 -0.0249 -0.1501
C4 -0.1043 0.2081 -0.0726
C5 -0.0240 0.0243 0.0703
C6 0.0682 -0.0933 0.1035
O7 0.0400 -0.1996 0.0167
O8 0.2043 -0.0581 0.0975
C9 0.0433 -0.1332 0.2486
Cl10 0.1357 -0.2792 0.2925
H11 0.1619 0.1389 -0.1034
H12 0.1312 -0.0239 -0.1699
H13 0.0710 0.1186 -0.2527
H14 -0.1568 0.0124 -0.2511
H15 -0.2354 -0.0286 -0.0987
H16 -0.1001 -0.1260 -0.1565
H17 -0.1269 0.2426 -0.1735
H18 -0.0363 0.2798 -0.0263
H19 -0.1974 0.2079 -0.0155
H20 0.0148 0.1088 0.1277
H21 -0.1235 0.0019 0.1097
H22 0.0904 -0.2753 0.0489
H23 0.2241 -0.0339 0.0068
H24 0.0745 -0.0537 0.3154
H25 -0.0615 -0.1569 0.2630

Bonds of each atom but hydrogen, with their lengths:
C1: C2 0.1527, H11 0.1093, H12 0.1091, H13 0.1091
C2: C1 0.1527, C3 0.1529, C4 0.1530, C5 0.1544
C3: C2 0.1529, H14 0.1091, H15 0.1091, H16 0.1086
C4: C2 0.1530, H17 0.1090, H18 0.1091, H19 0.1092
C5: C2 0.1544, C6 0.1531, H20 0.1093, H21 0.1093
C6: C5 0.1531, O7 0.1401, O8 0.1407, C9 0.1525
O7: C6 0.1401, H22 0.0965
O8: C6 0.1407, H23 0.0959
C9: C6 0.1525, Cl10 0.1783, H24 0.1084, H25 0.1084
Cl10: C9 0.1783

Angles: C1–C2–C3 109°, C1–C2–C4 108°, C1–C2–C5 113°, C3–C2–C4 108°, C3–C2–C5 111°, C4–C2–C5 106°, C2–C5–C6 120°, C5–C6–O7 109°, C5–C6–O8 112°, C5–C6–C9 108°, O7–C6–O8 111°, O7–C6–C9 111°, O8–C6–C9 105°, C6–C9–Cl10 111°

CC(C)(C)C/N=C\c1cccs1

atom x y z
C1 0.1377 0.1437 -0.2186
C2 0.0085 0.1498 -0.1379
C3 0.0005 0.2825 -0.0630
C4 -0.1115 0.1353 -0.2309
C5 0.0101 0.0343 -0.0375
N6 -0.1100 0.0325 0.0440
C7 -0.1252 -0.0575 0.1331
C8 -0.0403 -0.1688 0.1748
C9 -0.0759 -0.2554 0.2759
C10 0.0205 -0.3556 0.3010
C11 0.1290 -0.3442 0.2183
S12 0.1140 -0.2128 0.1106
H13 0.1414 0.2249 -0.2913
H14 0.1455 0.0494 -0.2733
H15 0.2250 0.1527 -0.1539
H16 0.0868 0.2953 0.0026
H17 -0.0897 0.2867 -0.0023
H18 -0.0010 0.3658 -0.1335
H19 -0.1072 0.0406 -0.2851
H20 -0.2044 0.1380 -0.1741
H21 -0.1128 0.2161 -0.3041
H22 0.0198 -0.0601 -0.0925
H23 0.0988 0.0441 0.0263
H24 -0.2177 -0.0528 0.1904
H25 -0.1691 -0.2455 0.3297
H26 0.0106 -0.4323 0.3761
H27 0.2167 -0.4066 0.2151

Bonds of each atom but hydrogen, with their lengths:
C1: C2 0.1525, H13 0.1091, H14 0.1093, H15 0.1090
C2: C1 0.1525, C3 0.1526, C4 0.1525, C5 0.1530
C3: C2 0.1526, H16 0.1092, H17 0.1088, H18 0.1091
C4: C2 0.1525, H19 0.1092, H20 0.1089, H21 0.1090
C5: C2 0.1530, N6 0.1452, H22 0.1097, H23 0.1097
N6: C5 0.1452, C7 0.1276
C7: N6 0.1276, C8 0.1461, H24 0.1089
C8: C7 0.1461, C9 0.1378, S12 0.1728
C9: C8 0.1378, C10 0.1413, H25 0.1081
C10: C9 0.1413, C11 0.1369, H26 0.1078
C11: C10 0.1369, S12 0.1706, H27 0.1077
S12: C8 0.1728, C11 0.1706

Double bond: N6=C7
Aromatic bonds: C8:C9, C8:S12, C9:C10, C10:C11, C11:S12

Angles: C1–C2–C3 110°, C1–C2–C4 110°, C1–C2–C5 108°, C3–C2–C4 110°, C3–C2–C5 110°, C4–C2–C5 110°, C2–C5–N6 112°, C5–N6–C7 120°, N6–C7–C8 132°, C7–C8–C9 123°, C7–C8–S12 127°, C9–C8–S12 110°, C8–C9–C10 114°, C9–C10–C11 112°, C10–C11–S12 112°, C8–S12–C11 92°

C/N=C(\C[C@@H]1CO1)C(N)=O

atom x y z
C1 -0.2235 -0.0301 0.0570
N2 -0.0990 -0.0444 0.1314
C3 0.0067 0.0105 0.0867
C4 0.0221 0.0923 -0.0387
C5 0.0758 0.0079 -0.1513
C6 0.0321 0.0290 -0.2889
O7 -0.0187 -0.0809 -0.2122
C8 0.1344 -0.0109 0.1654
N9 0.1196 -0.0838 0.2774
O10 0.2402 0.0356 0.1260
H11 -0.2591 0.0729 0.0620
H12 -0.2109 -0.0578 -0.0476
H13 -0.2986 -0.0941 0.1023
H14 0.0933 0.1724 -0.0189
H15 -0.0734 0.1353 -0.0682
H16 0.1732 -0.0362 -0.1340
H17 0.0971 0.0009 -0.3707
H18 -0.0401 0.1070 -0.3097
H19 0.2003 -0.1053 0.3327
H20 0.0286 -0.1202 0.2990

Bonds of each atom but hydrogen, with their lengths:
C1: N2 0.1457, H11 0.1091, H12 0.1089, H13 0.1086
N2: C1 0.1457, C3 0.1272
C3: N2 0.1272, C4 0.1505, C8 0.1515
C4: C3 0.1505, C5 0.1506, H14 0.1090, H15 0.1088
C5: C4 0.1506, C6 0.1459, O7 0.1433, H16 0.1083
C6: C5 0.1459, O7 0.1433, H17 0.1082, H18 0.1083
O7: C5 0.1433, C6 0.1433
C8: C3 0.1515, N9 0.1345, O10 0.1221
N9: C8 0.1345, H19 0.1002, H20 0.1004
O10: C8 0.1221

Double bonds: N2=C3, C8=O10

Angles: C1–N2–C3 119°, N2–C3–C4 128°, N2–C3–C8 117°, C4–C3–C8 115°, C3–C4–C5 111°, C4–C5–C6 121°, C4–C5–O7 115°, C6–C5–O7 59°, C5–C6–O7 59°, C5–O7–C6 61°, C3–C8–N9 115°, C3–C8–O10 121°, N9–C8–O10 125°